# Acidities of C=C(C(C)=O)c1nnc(SC)[nH]1, computed (isolated molecules, 298.15 K, ±0.02 eV)

{"ion_formed": "C=C(C(C)=O)c1nnc(SC)[n-]1", "atom": "N", "deprotonation_enthalpy_ev": 14.327}